# Isomers of C8H6ClNO2 (computed, isolated molecules, 298.15 K, from a machine-learned potential, ±0.02 eV)

{"isomer": "NC(=O)C(=O)c1ccc(Cl)cc1", "delta_h_relative_to_the_lowest_isomer_listed_ev": 0.000}
{"isomer": "O=C(CCl)C(=O)c1ccncc1", "delta_h_relative_to_the_lowest_isomer_listed_ev": 1.209}
{"isomer": "ClCc1cc(-c2ccco2)on1", "delta_h_relative_to_the_lowest_isomer_listed_ev": 2.501}
{"isomer": "O=[N+]([O-])/C=C/c1ccc(Cl)cc1", "delta_h_relative_to_the_lowest_isomer_listed_ev": 3.576}
{"isomer": "O=[N+]([O-])c1ccc(/C=C/Cl)cc1", "delta_h_relative_to_the_lowest_isomer_listed_ev": 3.603}